A relaxed molecule, calculated positions (bohr). Atoms in the order of the SMILES, hydrogens last

Cc1ccc(CC[C@@H](Br)CO)cc1:

atom	x (bohr)	y (bohr)	z (bohr)
C1	-7.828	-1.358	0.565
C2	-5.009	-1.398	0.899
C3	-3.502	-3.021	-0.537
C4	-0.902	-3.101	-0.200
C5	0.285	-1.564	1.586
C6	3.116	-1.579	1.859
C7	4.436	-0.240	-0.337
C8	3.640	2.483	-0.701
Br9	4.748	4.559	2.159
C10	4.721	3.674	-3.080
O11	3.836	2.406	-5.269
C12	-1.217	0.057	3.015
C13	-3.824	0.136	2.676
H14	-8.342	-1.543	-1.419
H15	-8.634	0.394	1.280
H16	-8.713	-2.916	1.584
H17	-4.379	-4.231	-1.935
H18	0.224	-4.375	-1.340
H19	3.645	-0.678	3.634
H20	3.795	-3.524	1.936
H21	6.481	-0.313	-0.084
H22	3.996	-1.214	-2.103
H23	1.588	2.659	-0.682
H24	4.263	5.683	-3.136
H25	6.769	3.480	-3.084
H26	2.086	2.819	-5.498
H27	-0.333	1.280	4.398
H28	-4.950	1.415	3.809